# Conformers, calculated (gas phase, atoms numbered as in the SMILES, hydrogens last, from a machine-learned potential, ±0.004 eV)

## O=C(CC1CCCCC1)N1CN[C@H]2CCCC[C@H]21

| conformer | shape | ΔE (eV) |
| --- | --- | --- |
| 1 | O1-C2-C3-C4 20°; C2-C3-C4-C5 -170°; O1-C2-N10-C11 168° | 0.000 |
| 2 | O1-C2-C3-C4 111°; C2-C3-C4-C5 -58°; O1-C2-N10-C11 169° | 0.011 |
| 3 | O1-C2-C3-C4 27°; C2-C3-C4-C5 -169°; O1-C2-N10-C11 -7° | 0.015 |
| 4 | O1-C2-C3-C4 21°; C2-C3-C4-C5 -170°; O1-C2-N10-C11 167° | 0.076 |
| 5 | O1-C2-C3-C4 14°; C2-C3-C4-C5 59°; O1-C2-N10-C11 -9° | 0.097 |

## O=C(CC1CCCCC1)c1csnn1

| conformer | shape | ΔE (eV) |
| --- | --- | --- |
| 1 | O1-C2-C3-C4 104°; C2-C3-C4-C5 173°; O1-C2-C10-C11 -4°; C3 on C4 equatorial | 0.000 |
| 2 | O1-C2-C3-C4 -12°; C2-C3-C4-C5 166°; O1-C2-C10-C11 1°; C3 on C4 equatorial | 0.002 |
| 3 | O1-C2-C3-C4 -74°; C2-C3-C4-C5 175°; O1-C2-C10-C11 0°; C3 on C4 equatorial | 0.021 |
| 4 | O1-C2-C3-C4 0°; C2-C3-C4-C5 -63°; O1-C2-C10-C11 0°; C3 on C4 equatorial | 0.067 |
| 5 | O1-C2-C3-C4 11°; C2-C3-C4-C5 71°; O1-C2-C10-C11 177°; C3 on C4 equatorial | 0.189 |

## O=C(C[C@H]1CCCC[C@H]1/C=N/O)[C@@H]1C[C@@H]2CCCC[C@@H]2C1

| conformer | shape | ΔE (eV) |
| --- | --- | --- |
| 1 | O1-C2-C3-C4 -111°; C2-C3-C4-C5 61°; C8-C9-C10-N11 5°; C10-N11-O12-H35 180°; O1-C2-C13-C14 68°; C3 on C4 axial; C10 on C9 equatorial; C14 on C15 axial; C21 on C20 equatorial | 0.000 |
| 2 | O1-C2-C3-C4 -31°; C2-C3-C4-C5 172°; C8-C9-C10-N11 -128°; C10-N11-O12-H35 -177°; O1-C2-C13-C14 -2° | 0.110 |
| 3 | O1-C2-C3-C4 -5°; C2-C3-C4-C5 77°; C8-C9-C10-N11 -124°; C10-N11-O12-H35 -178°; O1-C2-C13-C14 -146° | 0.152 |
| 4 | O1-C2-C3-C4 -8°; C2-C3-C4-C5 167°; C8-C9-C10-N11 -127°; C10-N11-O12-H35 -177°; O1-C2-C13-C14 -95° | 0.162 |
| 5 | O1-C2-C3-C4 -117°; C2-C3-C4-C5 61°; C8-C9-C10-N11 -119°; C10-N11-O12-H35 179°; O1-C2-C13-C14 0° | 0.186 |

## O=C(C[C@H]1CCCC[C@H]1CCCn1cnnn1)n1ccnc1

| conformer | shape | ΔE (eV) |
| --- | --- | --- |
| 1 | O1-C2-C3-C4 -3°; C2-C3-C4-C5 145°; C8-C9-C10-C11 -161°; C9-C10-C11-C12 179°; C10-C11-C12-N13 69°; C3 on C4 axial; C10 on C9 equatorial | 0.000 |
| 2 | O1-C2-C3-C4 10°; C2-C3-C4-C5 73°; C8-C9-C10-C11 180°; C9-C10-C11-C12 176°; C10-C11-C12-N13 -62°; C3 on C4 axial; C10 on C9 equatorial | 0.070 |
| 3 | O1-C2-C3-C4 -81°; C2-C3-C4-C5 -70°; C8-C9-C10-C11 -54°; C9-C10-C11-C12 96°; C10-C11-C12-N13 67°; C3 on C4 axial; C10 on C9 equatorial | 0.174 |
| 4 | O1-C2-C3-C4 9°; C2-C3-C4-C5 64°; C8-C9-C10-C11 -176°; C9-C10-C11-C12 -177°; C10-C11-C12-N13 56° | 0.226 |
| 5 | O1-C2-C3-C4 -15°; C2-C3-C4-C5 175°; C8-C9-C10-C11 -57°; C9-C10-C11-C12 -175°; C10-C11-C12-N13 180° | 0.301 |

## O=C(C[C@H]1CCCC[C@@H]1CCCn1cnnn1)n1ccnc1

| conformer | shape | ΔE (eV) |
| --- | --- | --- |
| 1 | O1-C2-C3-C4 14°; C2-C3-C4-C5 70°; C8-C9-C10-C11 63°; C9-C10-C11-C12 177°; C10-C11-C12-N13 62°; C3 on C4 equatorial; C10 on C9 equatorial | 0.000 |
| 2 | O1-C2-C3-C4 3°; C2-C3-C4-C5 -67°; C8-C9-C10-C11 -45°; C9-C10-C11-C12 -59°; C10-C11-C12-N13 -53°; C3 on C4 equatorial; C10 on C9 equatorial | 0.029 |
| 3 | O1-C2-C3-C4 13°; C2-C3-C4-C5 70°; C8-C9-C10-C11 52°; C9-C10-C11-C12 59°; C10-C11-C12-N13 179°; C3 on C4 equatorial; C10 on C9 equatorial | 0.041 |
| 4 | O1-C2-C3-C4 -6°; C2-C3-C4-C5 164°; C8-C9-C10-C11 55°; C9-C10-C11-C12 56°; C10-C11-C12-N13 176°; C3 on C4 axial; C10 on C9 axial | 0.050 |
| 5 | O1-C2-C3-C4 6°; C2-C3-C4-C5 73°; C8-C9-C10-C11 172°; C9-C10-C11-C12 -170°; C10-C11-C12-N13 62°; C3 on C4 axial; C10 on C9 axial | 0.058 |

## O=C(C[C@H]1CCCCC[C@H]1CO)[C@@H]1CN[C@H](S)C1

| conformer | shape | ΔE (eV) |
| --- | --- | --- |
| 1 | O1-C2-C3-C4 -16°; C2-C3-C4-C5 174°; C9-C10-C11-O12 -160°; C10-C11-O12-H35 66°; O1-C2-C13-C14 128° | 0.000 |
| 2 | O1-C2-C3-C4 -111°; C2-C3-C4-C5 52°; C9-C10-C11-O12 179°; C10-C11-O12-H35 173°; O1-C2-C13-C14 40° | 0.011 |
| 3 | O1-C2-C3-C4 28°; C2-C3-C4-C5 65°; C9-C10-C11-O12 53°; C10-C11-O12-H35 -63°; O1-C2-C13-C14 19° | 0.055 |
| 4 | O1-C2-C3-C4 17°; C2-C3-C4-C5 68°; C9-C10-C11-O12 -55°; C10-C11-O12-H35 64°; O1-C2-C13-C14 7° | 0.123 |
| 5 | O1-C2-C3-C4 -87°; C2-C3-C4-C5 53°; C9-C10-C11-O12 178°; C10-C11-O12-H35 172°; O1-C2-C13-C14 139° | 0.159 |